# Conformers of CN[C@@H]1N[C@@](Cl)(C(=O)O)[C@H](NOC(N)=O)[C@H](N)[C@@H]1P(C)C (computed, gas phase, atoms numbered as in the SMILES, hydrogens last, from a machine-learned potential, ±0.4 kJ/mol)

{"conformer": "1", "shape": "C1-N2-C3-N4 -66°; N4-C5-C7-O8 114°; C5-C7-O9-H28 176°; C5-C10-N11-O12 161°; C10-N11-O12-C13 112°; N2 on C3 axial; Cl6 on C5 axial; C7 on C5 equatorial; N11 on C10 equatorial; N17 on C16 axial; P19 on C18 equatorial; hydrogen bond N11-H···O15 2.06 Å; hydrogen bond N17-H···O15 2.19 Å; hydrogen bond N17-H···N2 2.26 Å", "energy_above_the_lowest_kj_per_mol": 0.0}
{"conformer": "2", "shape": "C1-N2-C3-N4 -65°; N4-C5-C7-O8 -20°; C5-C7-O9-H28 179°; C5-C10-N11-O12 172°; C10-N11-O12-C13 -88°; N2 on C3 axial; Cl6 on C5 axial; C7 on C5 equatorial; N11 on C10 equatorial; N17 on C16 axial; P19 on C18 equatorial; hydrogen bond N17-H···N2 2.24 Å", "energy_above_the_lowest_kj_per_mol": 15.6}
{"conformer": "3", "shape": "C1-N2-C3-N4 -69°; N4-C5-C7-O8 -19°; C5-C7-O9-H28 177°; C5-C10-N11-O12 95°; C10-N11-O12-C13 101°; N2 on C3 equatorial; Cl6 on C5 equatorial; C7 on C5 axial; N11 on C10 axial; N17 on C16 equatorial; P19 on C18 axial; hydrogen bond N17-H···O15 2.27 Å", "energy_above_the_lowest_kj_per_mol": 20.4}